Computed proton affinities of CC(=O)C(N)C(=O)NCC(F)(F)F (gas phase, 298.15 K, machine-learned potential, ±2 kJ/mol)

ion formed: atom; proton affinity (kJ/mol)
- CC(=O)C([NH3+])C(=O)NCC(F)(F)F: N; 904
- CC(=O)C(N)C(=[OH+])NCC(F)(F)F: O; 881